## Conformers of CO[C@@H]1N[C@H]([C@@](C)(C=O)c2cocc2N)CS1, calculated (isolated molecules, atoms numbered as in the SMILES, hydrogens last, ±0.1 kcal/mol)

conformer: shape | relative energy (kcal/mol)
1: C1-O2-C3-N4 -174°; N4-C5-C6-C7 -166°; C5-C6-C8-O9 -17°; C5-C6-C10-C11 107°; C13-C14-N15-H30 -5°; hydrogen bond N4-H···O9 2.18 Å; hydrogen bond N15-H···N4 2.13 Å | 0.00
2: C1-O2-C3-N4 58°; N4-C5-C6-C7 -165°; C5-C6-C8-O9 -15°; C5-C6-C10-C11 108°; C13-C14-N15-H30 -5°; hydrogen bond N4-H···O9 2.12 Å; hydrogen bond N15-H···N4 2.13 Å | 0.55
3: C1-O2-C3-N4 -173°; N4-C5-C6-C7 -55°; C5-C6-C8-O9 85°; C5-C6-C10-C11 122°; C13-C14-N15-H30 7°; hydrogen bond N15-H···O9 2.12 Å | 1.07
4: C1-O2-C3-N4 -170°; N4-C5-C6-C7 -69°; C5-C6-C8-O9 -147°; C5-C6-C10-C11 -1°; C13-C14-N15-H30 -140°; hydrogen bond N15-H···O9 2.19 Å | 1.49
5: C1-O2-C3-N4 -79°; N4-C5-C6-C7 -48°; C5-C6-C8-O9 40°; C5-C6-C10-C11 127°; C13-C14-N15-H30 14°; hydrogen bond N15-H···O9 2.12 Å | 1.62